Distorted molecules: calculated positions (Å) and forces (eV/Å, ±0.009); atoms in the order of the SMILES, hydrogens last

**CC(=O)OCSC(=O)Cc1ccc(Cl)cc1**

Energy above the relaxed shape: 0.340 eV

27
positions, forces
C 2.764 -1.436 2.306 1.673 0.082 -0.663
C 1.443 -1.147 2.798 -2.184 2.089 1.634
O 1.140 -0.314 3.653 0.626 -1.411 -1.233
O 0.508 -1.865 2.141 -0.997 -0.060 0.316
C -0.846 -1.583 2.542 -0.464 0.230 -0.599
S -1.491 -0.017 1.816 0.577 -0.337 0.527
C -1.990 -0.643 0.234 -0.184 0.395 0.277
O -1.997 -1.816 -0.026 -0.050 -0.038 -0.500
C -2.395 0.500 -0.721 0.002 -1.322 0.769
C -1.197 0.941 -1.462 0.407 -0.901 -1.562
C -0.603 2.137 -1.173 1.975 1.508 0.017
C 0.592 2.554 -1.853 -1.004 -1.945 -0.846
C 1.089 1.688 -2.869 -0.314 1.639 1.226
Cl 2.509 2.186 -3.736 -0.084 -0.136 0.023
C 0.461 0.496 -3.189 0.258 0.047 0.143
C -0.662 0.111 -2.500 -0.621 0.730 1.123
H 2.881 -1.068 1.282 -0.164 0.066 0.151
H 2.902 -2.500 2.243 0.215 -0.481 0.101
H 3.514 -0.960 2.931 -0.034 -0.139 0.006
H -1.503 -2.356 2.108 0.679 0.186 0.271
H -0.954 -1.493 3.626 0.214 -0.039 -0.307
H -3.139 0.059 -1.365 -0.337 0.075 -0.311
H -2.808 1.303 -0.133 -0.245 0.290 0.119
H -0.969 2.772 -0.356 0.008 -0.300 -0.438
H 1.084 3.488 -1.670 0.056 0.207 0.207
H 0.904 -0.120 -3.940 0.039 -0.315 -0.384
H -1.147 -0.827 -2.711 -0.040 -0.121 -0.066

**ClC[C@@H]1N[C@H]1Cc1ccccc1**

Energy above the relaxed shape: 1.634 eV

24
positions, forces
Cl 3.598 -1.228 1.756 -0.114 -0.457 -0.238
C 2.150 -2.243 1.471 -1.050 -0.512 0.204
C 1.096 -1.445 0.808 -0.131 1.971 -2.115
N 0.110 -2.147 -0.023 0.481 -0.940 0.482
C 1.065 -1.315 -0.695 1.415 0.059 -1.729
C 0.720 -0.009 -1.573 -3.870 -4.350 2.167
C -0.254 0.803 -0.836 -3.663 -0.041 -0.564
C 0.060 1.833 -0.013 -2.926 -0.204 1.905
C -1.065 2.464 0.772 5.098 0.751 -1.730
C -2.334 2.302 0.419 -2.301 -0.979 0.762
C -2.698 1.217 -0.407 0.371 1.142 0.242
C -1.711 0.513 -0.979 2.242 -2.170 -2.486
H 1.715 -2.464 2.458 0.740 -0.521 -0.242
H 2.299 -3.156 0.829 0.436 0.911 1.000
H 0.774 -0.488 1.224 0.013 -0.513 0.587
H -0.771 -1.720 0.116 -1.084 0.609 -0.082
H 1.835 -1.944 -1.217 -0.743 0.631 0.408
H 0.342 -0.320 -2.548 -0.043 -0.150 0.144
H 1.542 0.495 -1.695 4.783 2.674 -0.719
H 1.082 1.961 0.218 0.883 0.786 0.362
H -0.679 3.267 1.383 -0.573 0.062 0.457
H -3.134 2.816 0.931 0.106 0.321 -0.014
H -3.717 1.025 -0.637 -0.631 -0.192 -0.059
H -1.999 -0.303 -1.733 0.557 1.114 1.258

**O=Cc1ccc(C=O)cc1**

Energy above the relaxed shape: 0.166 eV

16
positions, forces
O 3.596 0.782 -0.208 0.008 -0.005 0.002
C 2.574 0.946 -0.832 0.004 0.006 -0.002
C 1.248 0.451 -0.397 -0.050 0.008 -0.029
C 0.129 0.708 -1.191 0.008 -0.014 0.010
C -1.121 0.257 -0.799 0.036 0.011 0.010
C -1.247 -0.454 0.394 -0.044 -0.071 0.113
C -2.575 -0.941 0.836 -0.020 0.011 -0.032
O -3.599 -0.764 0.219 0.004 0.001 -0.001
C -0.129 -0.713 1.187 -0.261 -1.299 2.169
C 1.122 -0.261 0.795 0.041 -0.067 0.134
H 2.577 1.494 -1.791 0.000 -0.001 0.002
H 0.248 1.261 -2.113 0.000 0.011 -0.014
H -2.004 0.443 -1.392 -0.012 -0.005 0.000
H -2.577 -1.493 1.791 0.010 -0.006 0.014
H -0.258 -1.322 2.202 0.288 1.415 -2.358
H 2.005 -0.446 1.390 -0.015 0.007 -0.017

**COCCOC(=S)C[SiH3]**

Energy above the relaxed shape: 2.648 eV

21
positions, forces
C 2.007 0.046 -2.821 -3.326 2.409 0.461
O 1.324 -0.426 -1.666 1.355 -0.171 0.523
C 1.961 0.096 -0.493 2.450 2.690 -4.089
C 1.405 -0.274 0.739 -1.491 -5.937 -0.319
O 0.177 0.246 0.922 -0.439 2.185 -2.120
C -0.606 -0.075 1.855 -5.808 4.167 -1.364
S -0.654 -0.980 3.094 1.431 -3.382 3.450
C -1.994 0.768 1.600 -0.315 -4.406 1.798
Si -3.291 -0.532 0.716 4.142 0.185 -0.082
H 1.937 1.147 -2.973 -0.113 -0.227 0.812
H 1.445 -0.284 -3.629 -1.036 -1.044 -1.451
H 2.978 -0.148 -3.038 3.211 -1.436 0.491
H 1.988 1.180 -0.678 -0.404 0.238 0.562
H 3.050 -0.091 -0.498 -0.327 -0.726 0.047
H 1.990 -0.061 1.539 2.051 0.440 2.318
H 1.237 -1.438 0.627 0.658 1.757 0.740
H -2.508 0.847 2.621 0.979 0.653 -1.475
H -1.833 1.619 1.010 -0.025 1.330 -0.581
H -4.301 0.323 0.367 -2.306 1.077 -0.461
H -2.605 -0.979 -0.555 -0.349 0.091 0.400
H -3.526 -1.751 1.486 -0.336 0.107 0.341

**C=C/C=C(\C(=O)N(C)C)c1cccs1**

Energy above the relaxed shape: 4.793 eV

27
positions, forces
C 3.882 0.825 -1.186 -3.788 -2.814 1.481
C 2.704 0.125 -0.795 3.971 -0.223 -0.655
C 1.501 0.709 -1.053 -7.747 3.818 -2.248
C 0.152 0.241 -0.724 6.372 -1.210 0.541
C 0.234 -1.112 -0.066 -1.786 -6.324 -1.637
O 0.220 -2.217 -0.757 0.559 3.404 0.530
N 0.117 -1.331 1.248 0.150 6.555 2.869
C 0.137 0.048 2.116 1.146 -3.529 -0.845
C 0.124 -2.478 2.156 -5.091 -1.670 -11.429
C -1.091 0.813 -0.963 -3.163 -3.955 -0.041
C -2.328 0.061 -0.957 -0.804 2.121 1.028
C -3.479 0.961 -1.178 3.763 -0.213 0.126
C -3.074 2.252 -1.454 -0.658 0.077 -0.432
S -1.377 2.336 -1.388 0.161 4.125 -1.055
H 3.886 1.735 -1.673 -0.599 1.824 -0.748
H 4.804 0.414 -1.059 2.284 -1.273 0.468
H 2.658 -0.947 -0.420 0.595 1.584 -0.259
H 1.317 1.751 -1.749 1.391 -2.718 2.035
H 1.053 -0.144 2.700 -0.741 0.588 0.374
H -0.793 0.000 2.648 -0.137 0.429 0.577
H 0.283 0.928 1.520 -0.235 0.131 -0.360
H 0.946 -2.542 2.572 7.182 -0.425 5.339
H 0.259 -3.316 1.228 -0.360 1.459 2.437
H -0.849 -2.663 2.428 -1.660 -0.298 1.931
H -2.484 -0.939 -0.530 0.493 0.402 -0.564
H -4.449 0.690 -0.979 -2.080 -0.704 -0.032
H -3.674 3.149 -1.765 0.784 -1.164 0.572

**CO[C@@](N)(O)CS**

Energy above the relaxed shape: 0.236 eV

16
positions, forces
C 0.089 -0.151 2.089 0.630 0.798 -0.631
O -0.500 0.169 0.832 -0.855 0.440 0.227
C 0.272 -0.014 -0.302 1.458 1.302 1.085
N 1.508 0.834 -0.187 -1.710 -0.885 0.383
O 0.743 -1.288 -0.370 1.477 -0.348 -0.062
C -0.623 0.344 -1.467 1.043 -1.027 -0.736
S -1.969 -0.809 -1.655 0.006 -0.687 -1.369
H -0.675 0.071 2.812 -0.146 0.092 0.312
H 0.980 0.493 2.228 -0.455 -0.552 0.172
H 0.347 -1.196 2.128 0.231 -0.324 0.073
H 2.132 0.568 -0.907 0.720 -0.399 -0.723
H 1.245 1.779 -0.365 -0.160 0.744 0.009
H 0.036 -1.829 -0.676 -0.999 -0.836 -0.379
H -0.013 0.277 -2.384 -0.362 -0.096 0.303
H -0.985 1.323 -1.401 -0.488 1.460 0.308
H -2.574 -0.582 -0.529 -0.388 0.317 1.026

**O=C(OCc1ccc(Cl)cc1)OCC1CCC1**

Energy above the relaxed shape: 0.558 eV

32
positions, forces
O -0.858 -1.426 1.237 -0.006 -0.010 -0.012
C 0.018 -0.744 1.706 0.008 0.009 0.019
O 1.307 -1.080 1.789 -0.019 0.018 0.007
C 1.640 -2.333 1.159 0.031 -0.021 0.001
C 1.806 -2.171 -0.323 -0.033 -0.006 -0.006
C 0.807 -2.577 -1.203 0.002 -0.009 -0.012
C 0.961 -2.413 -2.575 -0.026 -0.012 0.062
C 2.123 -1.829 -3.059 0.211 0.109 -0.167
Cl 2.323 -1.620 -4.766 -0.021 -0.008 0.000
C 3.130 -1.409 -2.199 3.167 1.592 -1.351
C 2.964 -1.586 -0.832 0.195 0.084 -0.080
O -0.125 0.461 2.243 0.012 0.000 0.006
C -1.462 0.998 2.186 -0.010 -0.013 -0.021
C -1.757 1.578 0.831 -0.009 -0.011 -0.014
C -0.931 2.791 0.352 -0.015 0.007 -0.006
C -2.227 3.366 -0.260 0.000 -0.003 -0.002
C -3.027 2.448 0.691 0.026 -0.003 -0.001
H 0.871 -3.066 1.391 0.012 0.012 -0.008
H 2.578 -2.619 1.628 -0.022 0.002 -0.013
H -0.102 -3.012 -0.812 -0.007 -0.003 0.002
H 0.191 -2.731 -3.263 0.019 0.013 -0.001
H 4.205 -0.868 -2.679 -3.523 -1.771 1.544
H 3.744 -1.265 -0.156 0.002 0.002 0.024
H -2.173 0.216 2.451 0.004 0.007 0.001
H -1.469 1.775 2.948 0.002 -0.002 0.000
H -1.754 0.788 0.079 0.002 0.014 0.017
H -0.086 2.606 -0.306 0.004 -0.002 -0.003
H -0.598 3.387 1.202 0.006 0.002 0.000
H -2.393 4.438 -0.191 -0.002 -0.003 0.001
H -2.346 3.054 -1.297 0.003 0.003 0.007
H -3.933 1.976 0.319 -0.004 -0.004 -0.006
H -3.248 2.959 1.629 -0.010 0.004 0.012

**C[Si](C)(C)[C@@H](Cl)CCF**

Energy above the relaxed shape: 2.220 eV

23
positions, forces
C 0.279 -1.444 2.238 2.832 2.465 -0.153
Si -0.282 -0.893 0.600 0.516 0.122 -1.137
C 0.026 -2.134 -0.729 1.900 -1.776 -2.469
C -2.037 -0.489 0.556 -2.273 -0.082 3.435
C 0.594 0.658 0.004 2.303 0.149 6.541
Cl 2.381 0.366 0.126 0.958 -0.615 -0.290
C 0.314 1.361 -1.137 -3.081 1.026 -6.793
C 0.816 2.773 -1.394 2.145 -1.803 0.028
F 0.374 3.679 -0.509 -0.478 0.720 1.763
H -0.089 -2.370 2.423 -2.281 -2.370 1.453
H 0.335 -0.648 3.006 -0.890 -0.784 -0.057
H 1.317 -1.776 2.229 0.559 0.465 -0.646
H 1.198 -2.312 -0.861 -2.279 0.120 0.673
H -0.474 -3.188 -0.578 0.891 2.099 -0.483
H -0.169 -1.712 -1.820 -0.266 -0.889 2.222
H -2.334 0.335 1.301 0.601 -0.825 -1.199
H -2.349 -0.214 -0.412 -0.619 0.256 -1.117
H -2.676 -1.353 0.968 0.895 0.955 -0.972
H 0.619 1.415 0.885 -0.942 -1.106 -1.066
H 0.413 0.721 -2.088 1.108 0.848 1.006
H -0.759 1.352 -1.309 -0.830 0.596 0.781
H 1.926 2.664 -1.328 -0.634 0.708 -0.108
H 0.518 3.187 -2.318 -0.139 -0.281 -1.408